Calculated geometry and vibrations (isolated molecules, Å, at the energy minimum):

**CO[C@]1(CO)C[C@]2(C#N)NC[C@H](C)[C@]23CCC[C@H]3C[C@H]1O, C16H26N2O3**

Frequencies (harmonic, cm-1): 53, 97, 114, 128, 133, 140, 168, 177, 191, 205, 218, 228, 238, 247, 258, 280, 296, 305, 328, 339, 355, 368, 377, 402, 411, 449, 467, 484, 506, 514, 545, 565, 569, 606, 625, 661, 681, 710, 716, 726, 781, 788, 846, 854, 867, 904, 912, 922, 940, 950, 982, 1001, 1010, 1015, 1038, 1050, 1055, 1070, 1078, 1103, 1106, 1114, 1133, 1141, 1151, 1161, 1172, 1176, 1187, 1197, 1212, 1214, 1230, 1246, 1250, 1260, 1271, 1279, 1290, 1298, 1312, 1325, 1333, 1338, 1346, 1355, 1367, 1388, 1400, 1401, 1409, 1420, 1432, 1436, 1456, 1472, 1478, 1484, 1492, 1498, 1503, 1504, 1509, 1510, 1519, 1526, 1528, 1531, 2250, 3007, 3018, 3026, 3032, 3036, 3042, 3044, 3052, 3061, 3065, 3074, 3081, 3082, 3083, 3092, 3099, 3104, 3108, 3110, 3114, 3126, 3135, 3139, 3530, 3763, 3781
Zero-point energy: 11.311 eV
Entropy at 298.15 K (vibrations below 60 cm^-1 counted as 60): 576.2 J/(mol K)
Rotational constants (GHz): 0.529, 0.271, 0.243

47
C16H26N2O3
C -3.3844 -1.8387 -0.4364
O -2.0430 -1.6577 -0.8429
C -1.0365 -1.8374 0.1641
C -1.3117 -3.0741 1.0292
O -1.4225 -4.2716 0.3044
C -1.1031 -0.6098 1.1368
C 0.1420 0.2520 1.2409
C 1.2593 -0.6858 1.5691
N 2.0767 -1.4094 1.9581
N 0.1450 1.2736 2.2841
C 1.3513 2.0930 1.9933
C 1.7579 1.7788 0.5252
C 2.3134 3.0233 -0.1509
C 0.4586 1.1129 0.0040
C -0.5702 2.2116 -0.3211
C -0.3198 2.5185 -1.8272
C 0.5539 1.3620 -2.3741
C 0.3724 0.3079 -1.2929
C 1.1075 -1.0156 -1.3125
C 0.2365 -2.1610 -0.7357
O 1.0545 -3.1912 -0.1982
H -3.9994 -1.4839 -1.2589
H -3.6304 -1.2572 0.4571
H -3.6030 -2.8912 -0.2527
H -0.5225 -3.1285 1.7851
H -2.2539 -2.9337 1.5590
H -0.5298 -4.4764 0.0062
H -1.9286 0.0285 0.8270
H -1.3428 -0.9677 2.1422
H 0.1914 0.8649 3.2085
H 1.1014 3.1489 2.1015
H 2.1730 1.8669 2.6754
H 2.5510 1.0277 0.5336
H 3.1435 3.4081 0.4430
H 1.5684 3.8144 -0.2192
H 2.6948 2.8184 -1.1484
H -0.4674 3.0921 0.3093
H -1.5825 1.8349 -0.1783
H 0.1643 3.4837 -1.9611
H -1.2673 2.5613 -2.3617
H 1.5973 1.6570 -2.4808
H 0.2113 1.0102 -3.3463
H -0.6898 0.0508 -1.3633
H 2.0508 -0.9581 -0.7677
H 1.3679 -1.2964 -2.3335
H -0.2569 -2.6376 -1.5795
H 1.6212 -2.8184 0.4863

**CO[C@]1(CO)CC[C@H](CCCc2cccnn2)[C@@H](F)O1, C14H21FN2O3**

Frequencies (harmonic, cm-1): 18, 22, 30, 54, 80, 89, 102, 112, 134, 178, 198, 207, 231, 253, 265, 270, 295, 350, 354, 366, 374, 380, 418, 429, 459, 502, 523, 531, 547, 609, 635, 644, 660, 754, 770, 780, 810, 837, 862, 894, 897, 926, 945, 961, 990, 1005, 1011, 1029, 1046, 1063, 1070, 1078, 1096, 1101, 1109, 1113, 1118, 1132, 1155, 1174, 1178, 1184, 1189, 1206, 1214, 1231, 1240, 1257, 1273, 1283, 1296, 1310, 1320, 1340, 1364, 1370, 1387, 1396, 1402, 1406, 1413, 1432, 1433, 1445, 1472, 1475, 1484, 1488, 1491, 1502, 1504, 1506, 1515, 1524, 1600, 1631, 3016, 3025, 3031, 3038, 3044, 3044, 3047, 3056, 3062, 3066, 3090, 3093, 3105, 3114, 3117, 3121, 3144, 3184, 3192, 3211, 3818
Zero-point energy: 9.449 eV
Entropy at 298.15 K (vibrations below 60 cm^-1 counted as 60): 597.2 J/(mol K)
Rotational constants (GHz): 0.828, 0.134, 0.129

41
C14H21FN2O3
C -3.3076 -1.1294 2.7380
O -1.9813 -0.8029 3.1322
C -0.9564 -1.5845 2.5715
C -1.1160 -3.0634 2.8999
O -0.0902 -3.8443 2.3287
C 0.3503 -1.0085 3.0818
C 0.5934 0.3721 2.4943
C 0.5142 0.3510 0.9661
C 0.6903 1.7687 0.4205
C 0.6646 1.9466 -1.0951
C 1.7300 1.1299 -1.8271
C 1.6335 1.3440 -3.3063
C 0.7262 0.6143 -4.0838
C 0.6598 0.9063 -5.4246
C 1.5041 1.9115 -5.8958
N 2.3504 2.5813 -5.1224
N 2.4140 2.2948 -3.8204
C -0.8067 -0.2762 0.5783
F -0.8570 -0.5221 -0.7729
O -0.9981 -1.5417 1.1497
H -3.6955 -1.9777 3.3023
H -3.3599 -1.3497 1.6718
H -3.9134 -0.2551 2.9568
H -1.0575 -3.1892 3.9795
H -2.0970 -3.4006 2.5581
H -0.1110 -3.6766 1.3825
H 0.3051 -0.9702 4.1697
H 1.1474 -1.6948 2.7975
H 1.5720 0.7455 2.7968
H -0.1511 1.0718 2.8809
H 1.2962 -0.3106 0.5819
H -0.0844 2.4024 0.8627
H 1.6428 2.1449 0.8034
H -0.3179 1.6864 -1.4897
H 0.8265 3.0019 -1.3229
H 1.5986 0.0694 -1.6110
H 2.7236 1.4316 -1.4949
H 0.1085 -0.1466 -3.6259
H -0.0115 0.3887 -6.0941
H 1.5106 2.2011 -6.9373
H -1.6496 0.3802 0.8193